## Conformers (computed, gas phase, atoms numbered as in the SMILES, hydrogens last, machine-learned potential, ±0.4 kJ/mol)

### CS(=O)(=O)/C=C/C=C/C=C/c1ccc(C#N)cc1

conformer	shape	relative energy (kJ/mol)
1	C1-S2-C5-C6 114°; C5-C6-C7-C8 -179°; C7-C8-C9-C10 180°; C9-C10-C11-C12 178°	0.00
2	C1-S2-C5-C6 113°; C5-C6-C7-C8 -25°; C7-C8-C9-C10 179°; C9-C10-C11-C12 4°	12.40
3	C1-S2-C5-C6 -116°; C5-C6-C7-C8 20°; C7-C8-C9-C10 179°; C9-C10-C11-C12 171°	12.59

### CS(=O)(=O)/C=C/C=C\C=C/c1ccc(C#N)cc1

conformer	shape	relative energy (kJ/mol)
1	C1-S2-C5-C6 -113°; C5-C6-C7-C8 -180°; C7-C8-C9-C10 -173°; C9-C10-C11-C12 -142°	0.00
2	C1-S2-C5-C6 114°; C5-C6-C7-C8 -178°; C7-C8-C9-C10 -174°; C9-C10-C11-C12 42°	0.01
3	C1-S2-C5-C6 -117°; C5-C6-C7-C8 -171°; C7-C8-C9-C10 49°; C9-C10-C11-C12 44°	1.97
4	C1-S2-C5-C6 119°; C5-C6-C7-C8 -161°; C7-C8-C9-C10 48°; C9-C10-C11-C12 47°	4.74

### CS(=O)(=O)/C=C/C=C\C=C\c1ccc(C#N)cc1

conformer	shape	relative energy (kJ/mol)
1	C1-S2-C5-C6 -114°; C5-C6-C7-C8 179°; C7-C8-C9-C10 179°; C9-C10-C11-C12 -8°	0.00
2	C1-S2-C5-C6 116°; C5-C6-C7-C8 -42°; C7-C8-C9-C10 176°; C9-C10-C11-C12 7°	10.88

### CS(=O)(=O)/C=C/C=C/C=C/c1ccc(Cl)cc1

conformer	shape	relative energy (kJ/mol)
1	C1-S2-C5-C6 112°; C5-C6-C7-C8 180°; C7-C8-C9-C10 -180°; C9-C10-C11-C12 -1°	0.00
2	C1-S2-C5-C6 114°; C5-C6-C7-C8 -23°; C7-C8-C9-C10 180°; C9-C10-C11-C12 -178°	12.46
3	C1-S2-C5-C6 -115°; C5-C6-C7-C8 12°; C7-C8-C9-C10 179°; C9-C10-C11-C12 173°	12.90

### CS(=O)(=O)/C=C/C=C/C=C\c1ccc(Cl)cc1

conformer	shape	relative energy (kJ/mol)
1	C1-S2-C5-C6 111°; C5-C6-C7-C8 -180°; C7-C8-C9-C10 -175°; C9-C10-C11-C12 -142°	0.00
2	C1-S2-C5-C6 113°; C5-C6-C7-C8 -180°; C7-C8-C9-C10 176°; C9-C10-C11-C12 143°	0.40
3	C1-S2-C5-C6 -110°; C5-C6-C7-C8 -179°; C7-C8-C9-C10 -174°; C9-C10-C11-C12 39°	0.48

### CS(=O)(=O)/C=C/C=C\C=C/c1ccc(Cl)cc1

conformer	shape	relative energy (kJ/mol)
1	C1-S2-C5-C6 -113°; C5-C6-C7-C8 179°; C7-C8-C9-C10 174°; C9-C10-C11-C12 142°	0.00
2	C1-S2-C5-C6 -112°; C5-C6-C7-C8 -180°; C7-C8-C9-C10 -173°; C9-C10-C11-C12 39°	0.01
3	C1-S2-C5-C6 114°; C5-C6-C7-C8 170°; C7-C8-C9-C10 -49°; C9-C10-C11-C12 138°	2.13
4	C1-S2-C5-C6 118°; C5-C6-C7-C8 -162°; C7-C8-C9-C10 49°; C9-C10-C11-C12 46°	6.96